Computed geometry and vibrations (gas phase, Å, at the energy minimum)

CCc1cc2cccc(C(C)(C)C)c2[nH]1, C14H19N:

34
CCc1cc2cccc(C(C)(C)C)c2[nH]1
C -0.470 3.297 -3.418
C 0.398 2.262 -2.721
C -0.303 1.585 -1.591
C -1.561 1.752 -1.087
C -1.709 0.838 0.008
C -2.763 0.568 0.888
C -2.573 -0.395 1.857
C -1.356 -1.091 1.961
C -0.279 -0.860 1.112
C 1.037 -1.620 1.230
C 1.008 -2.636 2.372
C 1.313 -2.400 -0.063
C 2.186 -0.644 1.520
C -0.494 0.127 0.131
N 0.340 0.607 -0.859
H -0.776 4.078 -2.724
H -1.369 2.837 -3.827
H 0.074 3.765 -4.237
H 1.307 2.739 -2.344
H 0.725 1.509 -3.443
H -2.301 2.444 -1.450
H -3.699 1.103 0.808
H -3.367 -0.626 2.553
H -1.266 -1.833 2.739
H 0.839 -2.152 3.334
H 0.232 -3.386 2.219
H 1.968 -3.150 2.418
H 1.363 -1.760 -0.942
H 2.260 -2.934 0.019
H 0.522 -3.129 -0.238
H 3.131 -1.186 1.572
H 2.285 0.131 0.762
H 2.023 -0.145 2.475
H 1.277 0.304 -1.035

Vibrational wavenumbers, cm⁻¹: 44, 77, 106, 119, 122, 195, 197, 235, 240, 243, 283, 298, 331, 343, 347, 372, 384, 416, 439, 469, 538, 562, 592, 615, 626, 646, 713, 757, 770, 804, 821, 824, 880, 907, 943, 951, 962, 967, 972, 992, 1034, 1046, 1052, 1090, 1094, 1114, 1164, 1169, 1218, 1229, 1243, 1248, 1291, 1296, 1313, 1341, 1356, 1400, 1403, 1406, 1418, 1430, 1445, 1466, 1483, 1492, 1494, 1494, 1506, 1510, 1512, 1516, 1529, 1539, 1605, 1642, 1652, 3019, 3031, 3032, 3036, 3047, 3050, 3105, 3105, 3111, 3114, 3119, 3122, 3124, 3128, 3180, 3196, 3215, 3254, 3696
Zero-point energy: 783.8 kJ/mol
Entropy at 298.15 K (vibrations below 60 cm^-1 counted as 60): 497.5 J/(mol K)
Rotational constants (GHz): 0.992, 0.425, 0.320

CS/C=C/[C@H]1C[C@H]1Br, C6H9BrS:

17
CS/C=C/[C@H]1C[C@H]1Br
C -3.129 -1.707 -0.807
S -2.555 -0.646 0.533
C -1.099 -0.017 -0.206
C 0.036 0.169 0.475
C 1.216 0.830 -0.105
C 2.088 1.706 0.777
C 2.615 0.412 0.263
Br 2.919 -1.037 1.467
H -2.435 -2.527 -0.976
H -3.256 -1.131 -1.721
H -4.094 -2.106 -0.505
H -1.183 0.290 -1.244
H 0.102 -0.160 1.505
H 1.103 1.144 -1.135
H 1.816 1.741 1.821
H 2.494 2.619 0.370
H 3.363 0.420 -0.513

Vibrational wavenumbers, cm⁻¹: 30, 70, 103, 122, 168, 216, 242, 313, 351, 437, 487, 605, 735, 812, 817, 823, 862, 926, 965, 978, 997, 1021, 1065, 1080, 1124, 1174, 1217, 1256, 1298, 1316, 1358, 1395, 1476, 1485, 1491, 1669, 3047, 3134, 3138, 3145, 3151, 3158, 3171, 3209, 3241
Zero-point energy: 352.2 kJ/mol
Entropy at 298.15 K (vibrations below 60 cm^-1 counted as 60): 420.8 J/(mol K)
Rotational constants (GHz): 2.318, 0.428, 0.384

CS/C=C/[C@H]1C[C@@H]1Br, C6H9BrS:

17
CS/C=C/[C@H]1C[C@@H]1Br
C 0.065 -3.076 2.034
S -0.497 -2.654 0.374
C 0.243 -1.077 0.212
C -0.344 -0.059 -0.425
C 0.324 1.227 -0.681
C 0.052 1.982 -1.969
C -0.497 2.483 -0.680
Br 0.233 4.066 0.095
H 1.150 -3.025 2.091
H -0.250 -4.099 2.223
H -0.380 -2.418 2.776
H 1.255 -0.981 0.593
H -1.360 -0.173 -0.790
H 1.327 1.326 -0.288
H -0.645 1.548 -2.671
H 0.879 2.522 -2.404
H -1.556 2.408 -0.490

Vibrational wavenumbers, cm⁻¹: 38, 59, 107, 126, 172, 187, 229, 296, 361, 397, 448, 628, 735, 800, 824, 862, 910, 940, 961, 972, 980, 1000, 1066, 1100, 1106, 1177, 1222, 1244, 1278, 1316, 1359, 1398, 1476, 1483, 1492, 1669, 3049, 3137, 3141, 3144, 3146, 3152, 3176, 3205, 3243
Zero-point energy: 351.8 kJ/mol
Entropy at 298.15 K (vibrations below 60 cm^-1 counted as 60): 424.2 J/(mol K)
Rotational constants (GHz): 3.542, 0.322, 0.302

CS/C=C\[C@H]1C[C@H]1Br, C6H9BrS:

17
CS/C=C\[C@H]1C[C@H]1Br
C -2.749 -1.481 1.637
S -0.984 -1.191 1.422
C -1.047 0.340 0.577
C -0.089 0.795 -0.239
C 1.115 0.037 -0.614
C 1.841 0.385 -1.897
C 2.482 0.671 -0.585
Br 2.705 2.477 -0.009
H -3.232 -1.671 0.683
H -2.848 -2.357 2.273
H -3.214 -0.632 2.132
H -1.909 0.957 0.800
H -0.197 1.792 -0.646
H 1.105 -1.006 -0.327
H 2.252 -0.413 -2.497
H 1.456 1.231 -2.447
H 3.313 0.066 -0.261

Vibrational wavenumbers, cm⁻¹: 22, 37, 103, 133, 171, 228, 255, 311, 384, 517, 586, 604, 728, 737, 758, 825, 854, 923, 946, 977, 999, 1016, 1067, 1074, 1127, 1148, 1216, 1257, 1297, 1335, 1360, 1417, 1478, 1484, 1492, 1660, 3050, 3141, 3145, 3153, 3160, 3165, 3183, 3209, 3240
Zero-point energy: 352.7 kJ/mol
Entropy at 298.15 K (vibrations below 60 cm^-1 counted as 60): 417.5 J/(mol K)
Rotational constants (GHz): 2.978, 0.426, 0.400

C=C[C@H]1C[C@H](C)C[C@](N)(NN)N(C(F)F)[C@]1(OCC)C(F)(F)Cl, C13H23ClF4N4O:

46
C=C[C@H]1C[C@H](C)C[C@](N)(NN)N(C(F)F)[C@]1(OCC)C(F)(F)Cl
C 2.007 2.262 -1.818
C 1.345 1.429 -1.015
C 0.457 0.340 -1.566
C 1.300 -0.920 -1.790
C 2.010 -1.426 -0.551
C 2.921 -2.592 -0.922
C 1.054 -1.880 0.543
C 0.249 -0.859 1.365
N 1.125 0.164 1.881
N -0.271 -1.701 2.459
N -0.539 -1.050 3.689
N -0.877 -0.205 0.597
C -2.030 0.184 1.292
F -2.730 -0.860 1.860
F -1.739 1.003 2.358
C -0.897 0.172 -0.833
O -1.676 1.328 -1.041
C -1.273 2.571 -0.445
C -2.524 3.389 -0.236
C -1.797 -0.895 -1.560
F -3.042 -0.845 -1.065
F -1.353 -2.138 -1.320
Cl -1.912 -0.685 -3.310
H 2.697 2.993 -1.421
H 1.876 2.237 -2.894
H 1.494 1.457 0.056
H 0.131 0.673 -2.552
H 2.051 -0.645 -2.535
H 0.704 -1.721 -2.227
H 2.632 -0.620 -0.154
H 2.334 -3.433 -1.297
H 3.491 -2.939 -0.060
H 3.625 -2.301 -1.701
H 1.644 -2.390 1.305
H 0.362 -2.627 0.151
H 1.939 -0.293 2.278
H 0.651 0.599 2.667
H -1.061 -2.240 2.133
H -1.518 -0.811 3.783
H -0.289 -1.696 4.422
H -2.717 0.703 0.645
H -0.757 2.384 0.497
H -0.585 3.082 -1.113
H -3.050 3.521 -1.180
H -3.199 2.912 0.473
H -2.260 4.371 0.153

Vibrational wavenumbers, cm⁻¹: 35, 64, 69, 73, 94, 99, 118, 130, 135, 146, 149, 195, 204, 214, 226, 232, 240, 243, 252, 264, 267, 296, 307, 318, 331, 336, 346, 353, 369, 379, 393, 418, 425, 431, 443, 459, 510, 525, 552, 575, 609, 631, 648, 666, 742, 743, 752, 815, 833, 852, 863, 876, 908, 927, 934, 940, 963, 971, 996, 1005, 1025, 1036, 1044, 1045, 1061, 1074, 1099, 1103, 1117, 1136, 1138, 1162, 1167, 1190, 1190, 1200, 1202, 1217, 1240, 1270, 1280, 1297, 1316, 1319, 1324, 1332, 1336, 1355, 1370, 1388, 1402, 1408, 1412, 1421, 1426, 1432, 1464, 1472, 1484, 1496, 1501, 1504, 1505, 1507, 1511, 1537, 1672, 1681, 1692, 3026, 3041, 3042, 3047, 3057, 3066, 3075, 3096, 3100, 3107, 3111, 3116, 3129, 3131, 3140, 3184, 3227, 3244, 3475, 3497, 3540, 3551, 3595
Zero-point energy: 993.2 kJ/mol
Entropy at 298.15 K (vibrations below 60 cm^-1 counted as 60): 666.3 J/(mol K)
Rotational constants (GHz): 0.274, 0.255, 0.212